Bond strengths, calculated (isolated molecules, 298.15 K, ±2 kJ/mol)

**CC(=O)OCOCc1ccc(F)cc1**

| bond | radicals formed | bond dissociation enthalpy (kJ/mol) |
| --- | --- | --- |
| C-O | CC(=O)OC[O] + [CH2]c1ccc(F)cc1 | 308 |
| C-H | CC(=O)OCO[CH]c1ccc(F)cc1 + [H] | 365 |
| C-O | [CH2]OC(C)=O + [O]Cc1ccc(F)cc1 | 379 |
| C-O | CC([O])=O + [CH2]OCc1ccc(F)cc1 | 381 |
| C-C | [CH3] + O=[C]OCOCc1ccc(F)cc1 | 395 |
| C-O | C[C]=O + [O]COCc1ccc(F)cc1 | 409 |
| C-H | [CH2]C(=O)OCOCc1ccc(F)cc1 + [H] | 417 |
| C-H | CC(=O)O[CH]OCc1ccc(F)cc1 + [H] | 419 |
| C-C | [CH2]OCOC(C)=O + Fc1cc[c]cc1 | 429 |
| C-H | CC(=O)OCOCc1[c]cc(F)cc1 + [H] | 475 |
| C-H | CC(=O)OCOCc1c[c]c(F)cc1 + [H] | 482 |
| C-F | CC(=O)OCOCc1cc[c]cc1 + [F] | 529 |

**CC(=O)OCOCc1ccccc1**

| bond | radicals formed | bond dissociation enthalpy (kJ/mol) |
| --- | --- | --- |
| C-O | CC(=O)OC[O] + [CH2]c1ccccc1 | 307 |
| C-H | CC(=O)OCO[CH]c1ccccc1 + [H] | 358 |
| C-O | [CH2]OC(C)=O + [O]Cc1ccccc1 | 378 |
| C-O | CC([O])=O + [CH2]OCc1ccccc1 | 381 |
| C-C | [CH3] + O=[C]OCOCc1ccccc1 | 395 |
| C-O | C[C]=O + [O]COCc1ccccc1 | 409 |
| C-H | CC(=O)O[CH]OCc1ccccc1 + [H] | 418 |
| C-H | [CH2]C(=O)OCOCc1ccccc1 + [H] | 420 |
| C-C | [CH2]OCOC(C)=O + [c]1ccccc1 | 426 |
| C-H | CC(=O)OCOCc1c[c]ccc1 + [H] | 471 |
| C-H | CC(=O)OCOCc1cc[c]cc1 + [H] | 472 |
| C-H | CC(=O)OCOCc1[c]cccc1 + [H] | 473 |